# Isomers, calculated (isolated molecules, 298.15 K)

## C11H17F3N2O3 (±0.04 eV)

| isomer | relative enthalpy (eV) |
| --- | --- |
| O/N=C/[C@H]1NCC[C@]2(OC(F)(F)F)C[C@H](O)CC[C@@H]12 | 3.037 |
| CC(=O)N[C@H]1CC[C@H](COC(F)(F)F)[C@@H](C(N)=O)C1 | 0.000 |

## C4H9BO5S (±0.02 eV)

| isomer | relative enthalpy (eV) |
| --- | --- |
| C[S@](=O)[C@H](O)C(=O)CB(O)O | 0.300 |
| CS(=O)(=O)C/C(O)=C/B(O)O | 0.000 |

## C13H19N5O4 (±0.014 eV)

| isomer | relative enthalpy (eV) |
| --- | --- |
| CC(=O)N[C@]12CC[C@H]3CCO[C@@H]3[C@@H]1[C@H](Oc1nnn[nH]1)CO2 | 0.745 |
| CC(=O)N[C@]12CC[C@@H]3CCO[C@H]3[C@@H]1[C@H](Oc1nnn[nH]1)CO2 | 0.172 |
| CC(=O)N[C@]12CC[C@H]3CCO[C@H]3[C@@H]1[C@@H](Oc1nnn[nH]1)CO2 | 0.155 |
| CC(=O)N[C@]12CC[C@H]3CCO[C@@H]3[C@H]1[C@@H](Oc1nnn[nH]1)CO2 | 0.000 |

## C8H15NO (±0.009 eV)

| isomer | relative enthalpy (eV) |
| --- | --- |
| COC[C@H]1CCC=C[C@H]1N | 0.010 |
| COC[C@H]1CCC=C[C@@H]1N | 0.000 |